Reaction thermochemistry, computed (isolated molecules, 298.15 K, from a machine-learned potential, ±0.8 kcal/mol)

reaction,ΔH (kcal/mol)
CC(=O)CS(=O)(=O)NCS(C)(=O)=O + C -> CC + CS(=O)(=O)CNS(=O)(=O)CC=O,10.3
CC(=O)CS(=O)(=O)NCS(C)(=O)=O + O -> CC(O)(O)CS(=O)(=O)NCS(C)(=O)=O,-9.8
C#Cc1ccnc(C(C)(C)C)n1 + O[N+](=O)[O-] -> C#Cc1cc([N+](=O)[O-])nc(C(C)(C)C)n1 + O,-27.0
C#Cc1ccnc(C(C)(C)C)n1 + ClCl -> C#Cc1ccnc(C(C)(C)CCl)n1 + Cl,-29.1